**Calculated tautomers (isolated molecules, 298.15 K, machine-learned potential, ±0.02 eV)**

tautomer A: tautomer B | ΔH (A to B) (eV) | ΔG (A to B) (eV)
CC#CC(O)CC=O: CC#CC(O)C=CO | 0.332 | 0.341
C#CCC1CN1NC(C)=O: C#CCC1CN1N=C(C)O | 0.048 | 0.076
C#CCC1CN1NC(C)=O: C#CCC1CN1NC(=C)O | 0.970 | 0.997
CCCN(C)C(=O)CNC(C)=O: CCCN(C)C(O)=CN=C(C)O | 1.335 | 1.364
CCCN(C)C(=O)CNC(C)=O: C=C(O)NCC(=O)N(C)CCC | 1.127 | 1.137
CCCN(C)C(=O)CNC(C)=O: C=C(O)NC=C(O)N(C)CCC | 2.014 | 2.079
CCCN(C)C(=O)CNC(C)=O: CCCN(C)C(O)=CNC(C)=O | 0.883 | 0.943
CCc1cnc[nH]1: CCc1c[nH]cn1 | -0.039 | -0.035
CCc1cnc(C(C)C)nc1: CCC1=CNC(=C(C)C)N=C1 | 1.028 | 0.993
CCc1ccc2cc(O)oc2c1: CCc1ccc2c(c1)OC(=O)C2 | -0.615 | -0.610